## Geometry and vibrations of CC(=O)N[C@@H]1CCCCC[C@H](N(C)C)C1, C12H24N2O (calculated, gas phase, Å, at the energy minimum)

39
CC(=O)N[C@@H]1CCCCC[C@H](N(C)C)C1 C12H24N2O
C -2.2153 4.2206 -0.1721
C -1.1948 3.1148 -0.2834
O -0.0346 3.2675 0.0660
N -1.6384 1.9430 -0.7989
C -0.7515 0.7926 -0.9385
C -1.4357 -0.1694 -1.9083
C -0.6486 -1.3822 -2.4056
C -0.2521 -2.4153 -1.3419
C 1.1962 -2.3050 -0.8617
C 1.6809 -0.9032 -0.5116
C 1.0163 -0.2208 0.6845
N 1.1005 -1.0652 1.8854
C 2.4816 -1.3917 2.2076
C 0.5042 -0.4101 3.0417
C -0.4424 0.1918 0.4442
H -2.2654 4.5408 0.8661
H -3.2073 3.9249 -0.5072
H -1.8730 5.0661 -0.7645
H -2.6076 1.8470 -1.0421
H 0.1681 1.1809 -1.3780
H -1.7429 0.4119 -2.7817
H -2.3538 -0.5284 -1.4285
H -1.2796 -1.8677 -3.1517
H 0.2409 -1.0460 -2.9450
H -0.3826 -3.4164 -1.7557
H -0.9349 -2.3551 -0.4943
H 1.3331 -2.9626 -0.0021
H 1.8445 -2.6840 -1.6567
H 1.5747 -0.2488 -1.3771
H 2.7557 -0.9444 -0.3324
H 1.5753 0.7167 0.8571
H 3.1069 -0.4921 2.3230
H 2.9238 -2.0221 1.4408
H 2.5042 -1.9445 3.1449
H -0.5682 -0.2949 2.9145
H 0.6701 -1.0293 3.9214
H 0.9419 0.5830 3.2306
H -1.1003 -0.6582 0.6338
H -0.6899 0.9559 1.1772

Harmonic vibrations (cm^-1): 45, 56, 60, 72, 91, 96, 162, 195, 210, 220, 239, 261, 272, 284, 303, 359, 365, 382, 395, 428, 445, 470, 495, 506, 547, 620, 635, 664, 733, 791, 811, 852, 877, 891, 944, 958, 978, 997, 1022, 1027, 1053, 1059, 1063, 1068, 1106, 1117, 1128, 1132, 1148, 1152, 1163, 1189, 1219, 1246, 1254, 1272, 1284, 1297, 1303, 1320, 1332, 1349, 1369, 1374, 1388, 1396, 1404, 1405, 1406, 1419, 1430, 1441, 1473, 1480, 1484, 1488, 1491, 1493, 1497, 1500, 1503, 1512, 1518, 1524, 1533, 1544, 1734, 2904, 2937, 2943, 2998, 3022, 3027, 3042, 3051, 3054, 3055, 3060, 3070, 3074, 3076, 3087, 3090, 3091, 3096, 3116, 3134, 3140, 3141, 3144, 3648
Zero-point energy: 224.2 kcal/mol
Entropy at 298.15 K (vibrations below 60 cm^-1 counted as 60): 537.7 J/(mol K)
Rotational constants (GHz): 0.752, 0.423, 0.306